**Geometry (calculated, isolated molecules, Å, at the energy minimum)**

17
C3H10N2OSi
H -0.2054 1.4410 -0.8042
C 0.4880 -1.0935 -1.0891
C -0.3812 0.9839 0.1698
H 0.4996 -2.1774 -0.9557
H 0.6116 -0.9161 -3.1240
C -0.3378 -0.4969 0.0136
N -0.9457 -1.3395 0.7622
H -2.0721 -1.4219 2.2411
H -0.9091 -1.0873 -2.5768
H -1.3560 1.3003 0.5388
O -1.6763 -0.6843 1.7726
N -0.0206 -0.6437 -2.3846
H 1.5129 -0.7288 -0.9922
H 0.8953 3.0660 1.4319
H 2.2630 1.1662 0.9015
Si 0.9285 1.5914 1.3738
H 0.7054 1.0407 2.7212

Structure: NC/C(C[SiH3])=N/O

21
C10H8N2O
H -0.6055 -0.7257 2.6770
H -0.2275 -1.9208 -2.6141
C -0.0400 -1.3940 -0.5439
H 0.8312 -1.4693 1.9383
H -3.1676 0.7977 -1.0963
C -0.6400 -1.3442 -1.7985
H 0.8388 -2.0065 -0.3890
N 4.0332 1.6315 -1.3881
C 0.8449 0.6650 2.0335
C 3.1264 1.5177 -0.6785
H 1.0523 1.8857 -0.2104
H -2.0966 0.7115 1.1278
C -1.6913 0.1330 0.3074
H -2.2321 -0.5152 -2.9751
C 0.1169 -0.6504 1.8675
C -2.2911 0.1840 -0.9451
C 1.9551 1.4009 0.1577
C -1.7655 -0.5543 -2.0013
O 0.4999 1.5568 2.7640
N 2.0206 0.7561 1.2485
C -0.5621 -0.6595 0.5184

Structure: N#C/C=N/C(=O)Cc1ccccc1

21
C10H8N2O
N 1.7790 0.8559 -1.7496
C -2.3225 -0.0947 1.2922
H -3.3893 -0.1108 1.4627
H 0.2433 2.0814 0.8798
H 2.4294 -0.8511 1.0415
C -0.3050 -0.1475 -2.4300
C 2.1025 -0.2749 -0.9578
H -2.1342 -2.2330 1.2556
C 1.9091 -0.0483 0.5247
C -0.2787 1.1366 0.9614
N -1.1359 -0.9528 -2.4648
C 0.7007 0.8949 -2.4168
C -1.6515 1.1178 1.1858
H -2.1937 2.0482 1.2789
C -0.2463 -1.2678 0.9543
H 2.3527 0.9081 0.7982
H 0.3002 -2.1959 0.8488
C 0.4337 -0.0554 0.8441
C -1.6166 -1.2878 1.1785
H 0.4897 1.7602 -3.0344
O 2.5331 -1.2833 -1.4532

Structure: N#C/C=N\C(=O)Cc1ccccc1

24
C7H12N2O3
H 1.0031 -0.1588 -1.0180
H -0.6596 1.1079 -2.1406
C 2.0967 -2.0324 0.5671
O -1.6108 3.2100 2.6067
C -0.7127 -0.1937 0.2515
C 2.0824 -2.6341 -0.8131
H 2.5187 -2.0580 -1.6164
H 0.1501 2.2756 -1.0736
H -2.6605 2.4503 0.4354
H 2.5363 -1.0524 0.6841
C -1.9767 1.7198 0.8558
H -1.5391 2.5087 -1.5513
O -0.9891 -0.6873 1.3250
N -1.0514 2.5378 1.7593
N -1.2708 1.0153 -0.1383
H 2.2309 -2.6922 1.4094
C -0.7899 1.7654 -1.2876
C 0.2106 -0.8604 -0.7451
C 0.8127 -2.1206 -0.1983
H 2.2088 -3.7017 -0.9023
H -2.4850 1.0434 1.5327
H -0.3542 -1.0583 -1.6609
H 0.1004 -2.8546 0.1475
O 0.1492 2.4705 1.5711

Structure: CN(C[N+](=O)[O-])C(=O)CC1CC1

26
C9H15NO
H -1.0162 1.1173 -0.4738
H 0.7033 2.3374 -4.1521
H 0.9447 -2.6685 1.0946
C 1.0169 1.5733 -2.2125
N 2.2155 0.1419 -0.6944
H 0.1387 0.6021 -3.8609
H -2.0447 -1.4452 2.7430
H -1.6451 -1.4236 0.0211
C -1.9979 -0.3772 2.9109
H 2.1747 -0.7116 -0.1511
H -2.2925 -0.0303 3.8926
H 1.4846 2.4792 -1.8408
H -0.7337 1.3650 2.5337
C -0.1729 -0.1480 1.0461
H -0.4190 -3.5207 0.1868
C -1.0812 0.4276 2.1090
C 0.8834 0.4596 -1.2206
O -2.4816 0.4217 1.8225
C -0.0252 0.8923 -0.0728
C -0.0170 -2.6069 0.5999
C 0.6004 1.5018 -3.4752
H 0.3760 1.8137 0.3571
H 2.8447 -0.0429 -1.4655
C -0.6787 -1.4538 0.5130
H 0.4207 -0.3964 -1.7270
H 0.8022 -0.3077 1.5163

Structure: C=C[C@@H](N)C[C@H](C=C)[C@@H]1CO1

26
C9H15NO
C 1.5016 -0.1930 2.9352
H 1.8610 0.9868 -2.0904
H 0.2957 -0.8400 -3.6999
H 0.1560 -2.1304 -2.7207
N 0.5942 -1.2222 -2.8116
H -0.9288 -0.2100 -1.6910
H 0.5306 -1.9128 2.2514
C -1.3904 -0.3435 0.9691
C 0.6172 -0.9728 -0.4061
C 0.1193 2.1520 -1.9042
O -2.1654 0.6101 0.2350
H 0.3793 0.8000 0.7960
H 1.7087 -0.9985 -0.3989
H -0.9481 2.1714 -1.7280
C -2.1561 0.6839 1.6665
C 0.1116 -0.2582 0.8497
C 0.7324 -0.8597 2.0765
C 0.1570 -0.3432 -1.7210
H -1.8037 -1.3491 0.9423
H -1.6270 1.5373 2.0725
H 1.7285 0.8547 2.7863
H -3.0950 0.4321 2.1414
H 0.2800 -2.0152 -0.3789
H 0.6242 3.0964 -2.0501
C 0.7885 1.0006 -1.9226
H 1.9287 -0.6768 3.8016

Structure: C=C[C@@H](N)C[C@H](C=C)[C@H]1CO1